Computed geometry (gas phase, Å, at the energy minimum)

45
C13H26ClN3OS
H -3.4999 0.2341 1.0264
H 2.3720 -1.2341 2.6986
O 3.5671 2.3569 3.8844
H 2.8028 1.8901 0.3774
H -1.4412 -0.2638 1.7602
H -1.2119 -2.4999 0.7117
H -1.8057 1.9364 -1.9560
N 3.1675 1.5558 1.2581
C -1.9130 -1.5008 -2.2032
C -0.9066 -0.3548 0.8109
C 2.7901 1.2123 3.6045
H -0.1282 1.6259 1.0222
H -2.9485 -1.6928 -1.9267
C 1.7003 -1.0352 1.8659
H 0.8200 0.6023 -0.0666
C 2.1103 1.3586 2.2505
S -1.9022 -1.5299 -4.0251
H 1.0212 -3.0678 1.7346
H 3.4180 0.3144 3.6219
C -0.6113 -0.2985 -4.2781
H 2.2862 -1.1265 0.9341
H -0.3557 -0.1441 -1.6113
C -1.0793 1.0673 -3.7872
H 0.0626 -2.0417 2.8004
C 0.2660 0.6184 0.8880
H 2.0372 1.1195 4.3835
H 0.2942 -0.6025 -3.7555
H -1.3063 -2.3218 -1.8273
C 0.5885 -2.0723 1.8443
C -1.9004 1.0005 -2.5009
H 0.1459 -1.9087 -0.2435
H -0.3868 -0.2737 -5.3420
H -2.9504 0.8731 -2.7730
C -3.2271 -0.2511 0.0906
H 3.6688 0.6945 1.0804
H -3.4310 -1.3256 0.1963
H -3.8829 0.1399 -0.6867
H 1.5432 2.2901 2.2821
N -1.8485 0.0698 -0.2220
C -1.4472 -0.1532 -1.6089
N 1.1351 0.2997 2.0136
C -0.3843 -1.7878 0.7063
H -1.6369 1.5795 -4.5662
H 4.0139 2.5671 3.0563
Cl 0.3946 2.0807 -3.5233
SMILES: CN([C@H]1CSC[C@H](Cl)C1)[C@H]1CCCN([C@H](N)CO)C1

30
C12H15NO2
H -0.6347 1.1946 -1.6473
O 0.9303 1.5084 3.3919
H 2.3562 0.0565 1.8664
H -0.8989 -3.1680 -3.3481
C 1.8781 2.0962 1.3460
H 1.4161 -0.9182 -0.1293
N 1.7554 2.2193 2.8362
H -2.5650 -0.9397 0.7316
H -3.1615 -3.2884 0.2844
O 2.4906 3.0134 3.4027
C -2.0656 -3.3857 -1.5603
C -0.9915 0.7036 -0.7378
C 2.4064 0.6912 0.9825
H -2.3311 -4.4142 -1.7597
H 1.7155 0.5428 -1.0693
H 3.4407 0.7266 0.6499
C 1.4361 0.1686 -0.0797
C 0.0976 0.7813 0.3267
H -0.2224 2.7270 1.3162
C -2.5322 -2.7526 -0.4124
C -1.3875 -0.7144 -1.0484
C 0.4987 2.2122 0.6840
H 2.5558 2.8958 1.0703
C -2.1951 -1.4282 -0.1613
H -0.3016 -0.8168 -2.8933
C -1.2621 -2.6849 -2.4518
H -0.2506 0.2808 1.2341
H -1.8665 1.2608 -0.3946
C -0.9260 -1.3590 -2.1944
H 0.6150 2.7912 -0.2353
SMILES: O=[N+]([O-])[C@H]1CC[C@H](Cc2ccccc2)C1

30
C12H15NO2
H -1.0772 -1.5102 -3.6852
C 0.4403 1.3703 1.1680
H -0.0312 -2.9526 -1.5391
H -1.3686 0.8433 2.1912
H 0.1815 2.3106 -0.7325
H 1.1836 0.0721 -1.1191
N -2.0542 -2.6096 -1.6268
C -0.4840 -1.0981 -0.4240
H -0.3000 0.6543 4.4060
H 0.1343 -1.5211 0.3642
H 2.3972 1.8926 0.4603
H -1.2720 1.5481 -0.1019
C -0.3064 1.0256 2.2932
H 0.6185 -1.4536 -3.2143
C 0.0980 0.1870 -1.0286
H -1.4656 -0.8786 -0.0018
C 2.4116 1.5112 2.5702
O -2.9644 -1.8046 -1.7644
H 0.0082 0.8999 -3.1009
C -0.5060 0.2124 -2.4306
H 3.4692 1.7098 2.6726
C -0.6542 -2.0684 -1.6075
C -0.3974 -1.2421 -2.8794
C 0.2952 0.9202 3.5437
H -1.5552 0.5067 -2.3711
C 1.6565 1.1609 3.6852
C -0.1895 1.4339 -0.1973
O -2.1994 -3.8165 -1.5097
H 2.1250 1.0832 4.6559
C 1.8060 1.6134 1.3238
SMILES: O=[N+]([O-])[C@H]1CC[C@@H](Cc2ccccc2)C1